Conformers, calculated (isolated molecules, atoms numbered as in the SMILES, hydrogens last, machine-learned potential, ±0.4 kJ/mol)

**C/N=C(\C#N)C[C@@H]1CO1**

conformer,shape,energy above the lowest (kJ/mol)
1,N2-C3-C6-C7 -112°; C3-C6-C7-C8 -90°,0.0
2,N2-C3-C6-C7 -123°; C3-C6-C7-C8 144°,2.1
3,N2-C3-C6-C7 115°; C3-C6-C7-C8 -90°,2.6
4,N2-C3-C6-C7 106°; C3-C6-C7-C8 146°,4.1
5,N2-C3-C6-C7 -93°; C3-C6-C7-C8 38°,7.0

17
C/N=C(\C#N)C[C@@H]1CO1 conformer 1, 0.0 kJ/mol
C 1.2454 -1.1354 -2.4200
N 1.0937 0.0075 -1.5424
C 0.1039 0.0752 -0.7488
C -0.9175 -0.9649 -0.6586
N -1.7433 -1.7712 -0.5643
C -0.0748 1.2335 0.1905
C 0.0983 0.8009 1.6230
C -1.0372 0.3289 2.4134
O -0.5001 1.6428 2.6014
H 1.2910 -0.7698 -3.4440
H 2.2036 -1.6024 -2.2003
H 0.4500 -1.8785 -2.3329
H -1.0753 1.6539 0.0778
H 0.6607 1.9903 -0.0741
H 1.0889 0.4470 1.8881
H -2.0183 0.2970 1.9568
H -0.8690 -0.3547 3.2343

17
C/N=C(\C#N)C[C@@H]1CO1 conformer 2, 2.1 kJ/mol
C 2.5435 0.6310 -1.4189
N 1.3121 -0.1065 -1.2228
C 0.7989 -0.1916 -0.0646
C 1.3945 0.4216 1.1193
N 1.8399 0.8891 2.0807
C -0.4810 -0.9430 0.1728
C -1.5378 -0.0748 0.7993
C -2.9443 -0.2297 0.4413
O -2.1702 0.8555 -0.0779
H 2.3460 1.4281 -2.1332
H 3.2693 -0.0399 -1.8744
H 2.9636 1.0577 -0.5057
H -0.8215 -1.3190 -0.7894
H -0.2801 -1.7880 0.8365
H -1.3018 0.3356 1.7755
H -3.7106 0.0543 1.1499
H -3.2206 -0.9804 -0.2883

17
C/N=C(\C#N)C[C@@H]1CO1 conformer 3, 2.6 kJ/mol
C 1.8776 -1.5094 -1.4362
N 0.8464 -1.3375 -0.4332
C -0.0998 -0.5115 -0.6268
C -0.2060 0.3075 -1.8308
N -0.3142 0.9748 -2.7711
C -1.1736 -0.2989 0.4009
C -1.1267 1.0960 0.9705
C -0.3231 1.3841 2.1550
O -1.7477 1.2533 2.2410
H 1.7560 -0.8798 -2.3199
H 2.8383 -1.2986 -0.9704
H 1.8860 -2.5559 -1.7346
H -1.0219 -1.0228 1.1980
H -2.1528 -0.4704 -0.0509
H -1.3260 1.9054 0.2760
H 0.2360 0.5782 2.6135
H 0.0514 2.3854 2.3190

17
C/N=C(\C#N)C[C@@H]1CO1 conformer 4, 4.1 kJ/mol
C 1.6442 -1.9977 1.5504
N 0.6454 -0.9512 1.4645
C 0.0538 -0.7210 0.3625
C 0.3249 -1.4805 -0.8523
N 0.5350 -2.1089 -1.8019
C -0.9620 0.3812 0.2516
C -0.4106 1.5648 -0.4970
C -1.2662 2.3865 -1.3477
O -0.3605 1.4380 -1.9178
H 1.7988 -2.5496 0.6216
H 2.5824 -1.5416 1.8608
H 1.3438 -2.6861 2.3377
H -1.2294 0.6765 1.2650
H -1.8494 0.0181 -0.2681
H 0.4741 2.0201 -0.0647
H -2.3136 2.1286 -1.4421
H -1.0106 3.4229 -1.5223

**CNc1ccc(CCO)c2ccccc12**

conformer,shape,energy above the lowest (kJ/mol)
1,C1-N2-C3-C4 11°; C5-C6-C7-C8 90°; C6-C7-C8-O9 65°; C7-C8-O9-H26 -60°,0.0
2,C1-N2-C3-C4 -11°; C5-C6-C7-C8 100°; C6-C7-C8-O9 178°; C7-C8-O9-H26 179°,2.5
3,C1-N2-C3-C4 11°; C5-C6-C7-C8 99°; C6-C7-C8-O9 176°; C7-C8-O9-H26 62°,2.5
4,C1-N2-C3-C4 10°; C5-C6-C7-C8 -13°; C6-C7-C8-O9 -66°; C7-C8-O9-H26 49°,4.4
5,C1-N2-C3-C4 10°; C5-C6-C7-C8 98°; C6-C7-C8-O9 -68°; C7-C8-O9-H26 169°,5.8

**CC(=O)[C@@H](O)[C@@H]1C[C@](C)(S)Nc2nc(NO)[nH]c21**

conformer,shape,energy above the lowest (kJ/mol)
1,C1-C2-C4-O5 -176°; C2-C4-O5-H23 -14°; C2-C4-C6-C7 82°; C7-C8-S10-H30 -66°; N13-C14-N15-O16 -151°; hydrogen bond O5-H···O3 1.93 Å,0.0
2,C1-C2-C4-O5 -177°; C2-C4-O5-H23 -13°; C2-C4-C6-C7 82°; C7-C8-S10-H30 83°; N13-C14-N15-O16 150°; hydrogen bond O5-H···O3 1.93 Å,2.4
3,C1-C2-C4-O5 75°; C2-C4-O5-H23 67°; C2-C4-C6-C7 -179°; C7-C8-S10-H30 166°; N13-C14-N15-O16 148°; hydrogen bond N17-H···O3 2.19 Å,7.5
4,C1-C2-C4-O5 -8°; C2-C4-O5-H23 162°; C2-C4-C6-C7 -61°; C7-C8-S10-H30 -64°; N13-C14-N15-O16 151°,8.9
5,C1-C2-C4-O5 -26°; C2-C4-O5-H23 -77°; C2-C4-C6-C7 -166°; C7-C8-S10-H30 -64°; N13-C14-N15-O16 144°; hydrogen bond N17-H···O3 2.04 Å,12.2

**CC(=O)[C@@H](O)[C@H]1C[C@](C)(S)Nc2nc(NO)[nH]c21**

conformer,shape,energy above the lowest (kJ/mol)
1,C1-C2-C4-O5 150°; C2-C4-O5-H23 23°; C2-C4-C6-C7 62°; C7-C8-S10-H30 -72°; N13-C14-N15-O16 148°; hydrogen bond O5-H···O3 2.03 Å; hydrogen bond N17-H···O5 2.26 Å,0.0
2,C1-C2-C4-O5 178°; C2-C4-O5-H23 -1°; C2-C4-C6-C7 -52°; C7-C8-S10-H30 -70°; N13-C14-N15-O16 149°; hydrogen bond O5-H···O3 1.95 Å,3.9
3,C1-C2-C4-O5 157°; C2-C4-O5-H23 28°; C2-C4-C6-C7 172°; C7-C8-S10-H30 163°; N13-C14-N15-O16 -147°; hydrogen bond O5-H···O3 2.13 Å; hydrogen bond N17-H···O3 2.26 Å,8.7
4,C1-C2-C4-O5 178°; C2-C4-O5-H23 -1°; C2-C4-C6-C7 -53°; C7-C8-S10-H30 72°; N13-C14-N15-O16 148°; hydrogen bond O5-H···O3 1.95 Å,9.2
5,C1-C2-C4-O5 -55°; C2-C4-O5-H23 -69°; C2-C4-C6-C7 57°; C7-C8-S10-H30 -73°; N13-C14-N15-O16 149°,10.4

**CSc1cc(O)ccn1**

conformer,shape,energy above the lowest (kJ/mol)
1,C1-S2-C3-C4 -180°; C4-C5-O6-H14 0°,0.0
2,C1-S2-C3-C4 -180°; C4-C5-O6-H14 -180°,1.1

16
CSc1cc(O)ccn1 conformer 1, 0.0 kJ/mol
C -1.5305 1.1640 -2.4498
S 0.1655 1.3345 -1.8835
C 0.1325 0.3379 -0.4353
C 1.3218 0.2376 0.2962
C 1.3187 -0.5409 1.4383
O 2.4112 -0.7085 2.2210
C 0.1435 -1.1912 1.8162
C -0.9685 -1.0191 1.0176
N -0.9979 -0.2709 -0.0963
H -1.5980 1.7624 -3.3553
H -2.2202 1.5366 -1.6997
H -1.7551 0.1251 -2.6677
H 2.2133 0.7579 -0.0304
H 3.1462 -0.2159 1.8481
H 0.1169 -1.8034 2.7041
H -1.8994 -1.5061 1.2764

16
CSc1cc(O)ccn1 conformer 2, 1.1 kJ/mol
C 1.5101 -1.6779 -2.2136
S 1.7063 -1.6303 -0.4290
C 0.4864 -0.4442 0.0115
C 0.3547 -0.1433 1.3695
C -0.6019 0.7831 1.7372
O -0.7323 1.0754 3.0537
C -1.3903 1.3766 0.7502
C -1.1700 1.0017 -0.5622
N -0.2520 0.1078 -0.9495
H 2.2264 -2.4167 -2.5652
H 1.7281 -0.7078 -2.6482
H 0.5013 -1.9775 -2.4779
H 0.9768 -0.6156 2.1158
H -1.4320 1.7230 3.1650
H -2.1497 2.1057 0.9976
H -1.7620 1.4401 -1.3550

**N#CCc1cc(=O)c2ccccc2o1**

conformer,shape,energy above the lowest (kJ/mol)
1,C2-C3-C4-C5 1°,0.0
2,C2-C3-C4-C5 -120°,1.9